Electron affinities of radicals, computed (isolated molecules, 298.15 K, machine-learned potential, ±0.019 eV)

radical,anion,electron affinity (eV)
COC1=C(F)[N]C=C1,COc1cc[n-]c1F,1.913
[O]CC(F)Cl,[O-]CC(F)Cl,2.508
[NH]c1ccc(S)[nH]1,[NH-]c1ccc(S)[nH]1,1.328
Nc1ccc([S])[nH]1,Nc1ccc([S-])[nH]1,1.661
NC1=CC=C(S)[N]1,Nc1ccc(S)[n-]1,1.668
CC([S])CC#N,CC([S-])CC#N,2.658
[O]c1nc([N+](=O)[O-])cs1,O=[N+]([O-])c1csc([O-])n1,3.537
CN(C)CC(O)C[S],CN(C)CC(O)C[S-],2.418
FC(F)C1CCCC[N]1,FC(F)C1CCCC[N-]1,1.242
C[CH]C=O,C[CH-]C=O,1.610